**Bond dissociation enthalpies (calculated, isolated molecules, 298.15 K, machine-learned potential, ±2 kJ/mol)**

**COCC(C=O)Cc1ccc(F)cc1**

| bond | radicals formed | bond dissociation enthalpy (kJ/mol) |
| --- | --- | --- |
| C-C | COC[CH]C=O + [CH2]c1ccc(F)cc1 | 292.4 |
| C-C | [CH2]OC + O=C[CH]Cc1ccc(F)cc1 | 324.1 |
| C-C | COC[CH]Cc1ccc(F)cc1 + [CH]=O | 349.4 |
| C-O | [CH3] + [O]CC(C=O)Cc1ccc(F)cc1 | 356.5 |
| C-O | C[O] + [CH2]C(C=O)Cc1ccc(F)cc1 | 364.6 |
| C-H | COC[C](C=O)Cc1ccc(F)cc1 + [H] | 369.9 |
| C-H | COCC([C]=O)Cc1ccc(F)cc1 + [H] | 373.1 |
| C-H | COCC([CH]c1ccc(F)cc1)C=O + [H] | 373.9 |
| C-H | CO[CH]C(C=O)Cc1ccc(F)cc1 + [H] | 398.7 |
| C-H | [CH2]OCC(C=O)Cc1ccc(F)cc1 + [H] | 404.8 |
| C-C | [CH2]C(C=O)COC + Fc1cc[c]cc1 | 440.7 |
| C-H | COCC(C=O)Cc1[c]cc(F)cc1 + [H] | 471.5 |
| C-H | COCC(C=O)Cc1c[c]c(F)cc1 + [H] | 481.2 |
| C-F | COCC(C=O)Cc1cc[c]cc1 + [F] | 529.5 |

**CC(=O)NCN=CCS**

| bond | radicals formed | bond dissociation enthalpy (kJ/mol) |
| --- | --- | --- |
| C-S | [CH2]C=NCNC(C)=O + [SH] | 268.9 |
| C-N | [CH2]NC(C)=O + [N]=CCS | 298.9 |
| C-H | CC(=O)N[CH]N=CCS + [H] | 332.2 |
| C-H | CC(=O)NCN=C[CH]S + [H] | 354.6 |
| C-N | CC([NH])=O + [CH2]N=CCS | 356.9 |
| C-C | [CH]=NCNC(C)=O + [CH2]S | 362.3 |
| S-H | CC(=O)NCN=CC[S] + [H] | 366.8 |
| C-C | [CH3] + O=[C]NCN=CCS | 371.9 |
| C-N | C[C]=O + [NH]CN=CCS | 404.3 |
| C-H | [CH2]C(=O)NCN=CCS + [H] | 416.6 |
| C-H | CC(=O)NCN=[C]CS + [H] | 418.7 |
| N-H | CC(=O)[N]CN=CCS + [H] | 455.7 |

**C=Cc1cc(C(=O)OC)no1**

| bond | radicals formed | bond dissociation enthalpy (kJ/mol) |
| --- | --- | --- |
| C-O | C=Cc1cc(C([O])=O)no1 + [CH3] | 375.3 |
| C-H | [CH2]OC(=O)c1cc(C=C)on1 + [H] | 416.4 |
| C-O | C=Cc1cc([C]=O)no1 + C[O] | 422.0 |
| C-H | C=[C]c1cc(C(=O)OC)no1 + [H] | 443.7 |
| C-C | C=Cc1c[c]no1 + CO[C]=O | 452.8 |
| C-H | [CH]=Cc1cc(C(=O)OC)no1 + [H] | 472.8 |
| C-H | C=Cc1[c]c(C(=O)OC)no1 + [H] | 513.8 |
| C-C | [CH]=C + COC(=O)c1c[c]on1 | 524.0 |

**CC(=Cc1ncn[nH]1)c1cccc2c(O)cc(C(F)(F)F)cc12**

| bond | radicals formed | bond dissociation enthalpy (kJ/mol) |
| --- | --- | --- |
| O-H | CC(=Cc1ncn[nH]1)c1cccc2c([O])cc(C(F)(F)F)cc12 + [H] | 353.9 |
| C-H | [CH2]C(=Cc1ncn[nH]1)c1cccc2c(O)cc(C(F)(F)F)cc12 + [H] | 355.1 |
| C-C | [CH3] + Oc1cc(C(F)(F)F)cc2c([C]=Cc3ncn[nH]3)cccc12 | 386.7 |
| N-H | CC(=CC1=NC=N[N]1)c1cccc2c(O)cc(C(F)(F)F)cc12 + [H] | 425.4 |
| C-H | CC(=[C]c1ncn[nH]1)c1cccc2c(O)cc(C(F)(F)F)cc12 + [H] | 459.1 |
| C-C | CC(=Cc1ncn[nH]1)c1cccc2c(O)c[c]cc12 + F[C](F)F | 462.3 |
| C-O | CC(=Cc1ncn[nH]1)c1cccc2[c]cc(C(F)(F)F)cc12 + [OH] | 471.9 |
| C-H | CC(=Cc1ncn[nH]1)c1c[c]cc2c(O)cc(C(F)(F)F)cc12 + [H] | 473.5 |
| C-H | CC(=Cc1ncn[nH]1)c1[c]ccc2c(O)cc(C(F)(F)F)cc12 + [H] | 474.7 |
| C-C | C[C]=Cc1ncn[nH]1 + Oc1cc(C(F)(F)F)cc2[c]cccc12 | 477.0 |
| C-H | CC(=Cc1ncn[nH]1)c1cc[c]c2c(O)cc(C(F)(F)F)cc12 + [H] | 479.1 |
| C-H | CC(=Cc1ncn[nH]1)c1cccc2c(O)[c]c(C(F)(F)F)cc12 + [H] | 482.3 |
| C-H | CC(=Cc1ncn[nH]1)c1cccc2c(O)cc(C(F)(F)F)[c]c12 + [H] | 483.6 |
| C-F | CC(=Cc1ncn[nH]1)c1cccc2c(O)cc([C](F)F)cc12 + [F] | 493.3 |
| C-H | CC(=Cc1n[c]n[nH]1)c1cccc2c(O)cc(C(F)(F)F)cc12 + [H] | 496.4 |
| C-C | [CH]=C(C)c1cccc2c(O)cc(C(F)(F)F)cc12 + [c]1ncn[nH]1 | 532.6 |

**FC(F)(F)C=CC[SiH3]**

| bond | radicals formed | bond dissociation enthalpy (kJ/mol) |
| --- | --- | --- |
| C-Si | [CH2]C=CC(F)(F)F + [SiH3] | 305.6 |
| C-H | FC(F)(F)C=C[CH][SiH3] + [H] | 362.7 |
| Si-H | FC(F)(F)C=CC[SiH2] + [H] | 386.3 |
| C-C | [CH]=CC(F)(F)F + [CH2][SiH3] | 425.0 |
| C-H | FC(F)(F)C=[C]C[SiH3] + [H] | 454.2 |
| C-C | F[C](F)F + [CH]=CC[SiH3] | 461.9 |
| C-H | FC(F)(F)[C]=CC[SiH3] + [H] | 476.7 |
| C-F | [F] + F[C](F)C=CC[SiH3] | 489.1 |

**C#Cc1cccc2cc(C(C)=O)[nH]c12**

| bond | radicals formed | bond dissociation enthalpy (kJ/mol) |
| --- | --- | --- |
| C-C | C#Cc1cccc2cc([C]=O)[nH]c12 + [CH3] | 367.4 |
| C-H | C#Cc1cccc2cc(C([CH2])=O)[nH]c12 + [H] | 402.1 |
| N-H | C#Cc1cccc2c1[N]C(C(C)=O)=C2 + [H] | 406.4 |
| C-C | C#Cc1cccc2c[c][nH]c12 + C[C]=O | 454.2 |
| C-H | C#Cc1c[c]cc2cc(C(C)=O)[nH]c12 + [H] | 474.3 |
| C-H | C#Cc1cc[c]c2cc(C(C)=O)[nH]c12 + [H] | 474.8 |
| C-H | C#Cc1[c]ccc2cc(C(C)=O)[nH]c12 + [H] | 478.1 |
| C-H | C#Cc1cccc2[c]c(C(C)=O)[nH]c12 + [H] | 501.0 |
| C-H | [C]#Cc1cccc2cc(C(C)=O)[nH]c12 + [H] | 535.7 |
| C-C | [C]#C + CC(=O)c1cc2ccc[c]c2[nH]1 | 595.4 |

**NC(=O)CCCON=O**

| bond | radicals formed | bond dissociation enthalpy (kJ/mol) |
| --- | --- | --- |
| N-O | NC(=O)CCC[O] + [N]=O | 172.9 |
| C-O | [CH2]CCC(N)=O + [O]N=O | 257.6 |
| C-C | [CH2]C(N)=O + [CH2]CON=O | 370.0 |
| C-C | N[C]=O + [CH2]CCON=O | 370.9 |
| C-C | [CH2]CC(N)=O + [CH2]ON=O | 373.3 |
| C-H | NC(=O)[CH]CCON=O + [H] | 398.6 |
| C-H | NC(=O)CC[CH]ON=O + [H] | 406.6 |
| C-N | [NH2] + O=[C]CCCON=O | 416.5 |
| C-H | NC(=O)C[CH]CON=O + [H] | 423.7 |
| N-H | [NH]C(=O)CCCON=O + [H] | 470.6 |

**CC(C)C(CO)CN(C)C**

| bond | radicals formed | bond dissociation enthalpy (kJ/mol) |
| --- | --- | --- |
| C-N | C[N]CC(CO)C(C)C + [CH3] | 328.7 |
| C-N | [CH2]C(CO)C(C)C + C[N]C | 339.3 |
| C-C | CC(C)[CH]CO + [CH2]N(C)C | 342.2 |
| C-C | C[CH]C + CN(C)C[CH]CO | 356.4 |
| C-C | CC(C)[CH]CN(C)C + [CH2]O | 360.7 |
| C-C | [CH3] + C[CH]C(CO)CN(C)C | 361.9 |
| C-H | CC(C)C([CH]O)CN(C)C + [H] | 386.5 |
| C-H | CC(C)C([CH]N(C)C)CO + [H] | 391.3 |
| C-H | [CH2]N(C)CC(CO)C(C)C + [H] | 395.4 |
| C-H | C[C](C)C(CO)CN(C)C + [H] | 401.2 |
| C-O | [CH2]C(CN(C)C)C(C)C + [OH] | 403.1 |
| C-H | CC(C)[C](CO)CN(C)C + [H] | 406.2 |
| C-H | [CH2]C(C)C(CO)CN(C)C + [H] | 423.1 |
| O-H | CC(C)C(C[O])CN(C)C + [H] | 446.6 |